Calculated geometry (gas phase, Å, at the energy minimum):

33
C11H18N4
H -1.82 -0.60 2.75
C -0.97 2.54 0.64
C -0.80 -0.23 2.77
C 0.14 -1.70 -3.38
C -0.61 0.80 3.94
C -0.53 0.72 1.62
C -1.27 1.95 2.05
H 0.04 2.94 0.56
H -1.69 3.21 0.19
H -1.33 0.62 4.74
C -0.99 1.04 0.18
N -0.55 0.08 -1.81
C 2.25 -1.55 -2.21
C 0.41 -0.27 -2.89
C 1.43 -2.38 -1.24
H 1.97 0.45 -1.81
H 1.94 -3.19 -0.74
H 0.53 0.98 1.64
H -2.34 1.73 2.06
H -1.99 0.69 -0.08
H -0.87 -2.00 -3.11
H 1.54 -3.44 -3.20
H 0.66 -1.88 -0.66
N -0.03 0.69 -0.86
H -1.38 2.73 3.95
H 0.39 0.69 4.37
H 3.31 -1.74 -2.30
N -0.74 2.20 3.38
N 1.82 -0.22 -2.56
H 0.16 0.47 -3.67
C 1.23 -2.52 -2.73
H 0.24 -1.74 -4.46
H -0.12 -1.07 2.87

Structure: C1C[C@H]2[C@H](/N=N/[C@@H]3C[C@@H]4C[C@@H]4N3)C[C@@H]2N1

24
C7H10F3NO3
C -1.28 1.11 0.13
C 1.99 -0.45 0.51
C -0.24 -1.05 -0.55
H -1.00 1.75 -2.29
C 1.27 -1.22 -0.58
H -0.69 -1.71 -1.28
O -0.17 0.06 -3.07
O -2.64 0.65 0.29
H 3.80 0.10 -0.48
H 3.88 -1.44 0.36
F -3.02 1.89 2.10
F -4.37 0.31 1.54
H -0.75 1.02 1.08
C -0.60 0.73 -2.15
N -0.64 0.32 -0.86
H 1.66 -0.93 -1.55
C 3.49 -0.43 0.43
F -2.43 -0.16 2.35
H 1.52 -2.28 -0.46
O 1.38 0.12 1.39
H 3.90 0.07 1.30
H -0.63 -1.29 0.44
C -3.10 0.67 1.55
H -1.31 2.15 -0.19

Structure: CC(=O)CCN(C=O)COC(F)(F)F

31
C17H14
C -2.68 1.93 0.07
H 0.36 -0.20 1.36
H -3.15 1.40 -0.75
C 2.59 -3.04 -0.52
H 1.13 -2.21 2.24
C 0.27 -0.25 0.29
C 1.01 -1.22 -0.42
H -3.38 4.26 2.43
H 2.47 -1.10 2.04
C -1.36 1.63 0.41
C 0.86 -1.30 -1.83
C -0.78 2.30 1.49
C -0.59 0.62 -0.35
H 2.76 -2.84 2.05
H -1.03 3.76 3.04
C 1.90 -2.12 0.24
C -2.82 3.53 1.87
C -1.50 3.24 2.21
C -0.03 -0.40 -2.47
H 0.25 2.10 1.75
C 2.44 -3.12 -1.92
H -1.39 1.22 -2.27
C -0.74 0.53 -1.76
C 2.07 -2.07 1.73
C -3.41 2.87 0.80
H 3.26 -3.73 -0.02
H 1.47 -2.31 -3.64
H -0.13 -0.45 -3.55
H 3.00 -3.85 -2.47
C 1.59 -2.26 -2.57
H -4.43 3.08 0.52

Structure: Cc1cccc2ccc(-c3ccccc3)cc12

36
C14H20OS
C -2.68 -0.66 1.51
C 0.39 -0.62 0.56
H 1.20 1.44 1.72
H -0.37 -0.15 2.52
C 2.39 -2.10 0.09
C 1.60 -1.34 1.15
H -1.32 2.95 0.04
S 2.83 -0.22 1.93
H -2.72 -0.29 -3.41
C -1.63 2.24 -0.72
C -1.82 0.54 1.12
H -2.60 -0.98 -1.06
O 0.26 1.58 1.60
C 4.04 -0.37 0.57
H -1.45 3.65 -2.32
H -2.14 1.39 1.72
H 4.89 -0.94 0.93
H 2.74 -0.37 -1.14
H -2.33 -1.59 1.06
H 2.98 -2.88 0.56
C -2.09 1.72 -3.03
H 1.26 -2.01 1.94
H -2.14 2.02 -4.06
C -0.36 0.30 1.52
C -2.34 0.03 -1.32
C -2.41 0.42 -2.66
C -1.70 2.63 -2.05
C 3.32 -1.08 -0.56
H -3.71 -0.51 1.20
H 0.67 -0.03 -0.31
C -1.95 0.93 -0.33
H 4.04 -1.56 -1.24
H 4.39 0.63 0.29
H -0.30 -1.40 0.21
H 1.72 -2.56 -0.63
H -2.66 -0.80 2.59

Structure: C[C@H](c1ccccc1)[C@H](O)C[C@H]1CCCS1

36
C14H20OS
H -1.14 -2.53 1.08
C 0.72 3.76 0.30
H -2.89 -1.35 -1.37
C -0.68 -3.04 0.24
S 0.29 2.05 2.31
H 0.86 3.95 3.67
H -2.57 0.36 -1.06
H 1.03 5.54 1.53
C 0.38 3.83 2.70
H 0.54 -6.10 -0.57
H -0.32 4.03 0.09
H -0.62 4.24 2.74
H -2.50 -0.80 0.26
C 0.51 -4.39 -1.87
C -0.06 1.44 -0.38
C -0.44 -2.36 -0.95
C 0.81 2.26 0.56
H 0.98 -4.91 -2.70
C 0.12 -0.06 -0.19
H 1.62 -1.28 -0.38
H 1.84 1.93 0.48
H 0.22 1.67 -1.42
C 1.18 4.46 1.57
H -1.10 1.72 -0.23
C -2.28 -0.65 -0.80
C -0.80 -0.90 -1.09
H 0.36 -2.53 -2.93
H -0.58 -0.60 -2.12
C 0.27 -5.06 -0.67
O 1.48 -0.33 -0.46
H -0.11 -0.31 0.86
H -0.52 -4.89 1.32
H 2.25 4.27 1.72
H 1.32 4.03 -0.57
C 0.16 -3.05 -2.00
C -0.33 -4.38 0.38

Structure: C[C@H](c1ccccc1)[C@@H](O)C[C@H]1CCCS1

36
C14H20OS
H -1.28 -2.52 1.51
H -0.12 0.16 4.59
H -1.44 -0.81 -2.07
C -1.18 3.10 -1.81
H -2.30 1.27 -1.94
H 2.20 3.29 -1.72
C -0.63 -1.67 1.75
C 0.08 -1.34 -0.71
H -0.06 -0.75 -4.12
H -2.06 3.72 -1.80
H 1.40 -1.05 -3.17
H 1.07 -1.93 4.60
S 0.98 -2.40 2.25
H 0.15 -2.28 -3.27
C -1.12 -0.95 3.00
C -0.56 -0.74 0.54
O 1.50 -1.30 -0.66
H -1.58 -0.45 0.30
C 0.08 3.67 -1.75
H 0.43 0.55 2.97
C 1.08 1.47 -1.85
H -1.52 -1.67 3.71
C -0.37 -0.62 -1.99
H 1.95 0.84 -1.85
C 0.32 -1.21 -3.21
H 0.19 4.74 -1.69
H -0.01 0.17 0.79
C 1.19 -1.32 3.71
C 0.10 -0.26 3.61
C -0.19 0.88 -1.91
H 2.19 -0.90 3.70
C 1.21 2.85 -1.77
H -0.25 -2.39 -0.81
C -1.31 1.71 -1.89
H -1.91 -0.24 2.75
H 1.76 -1.62 0.21

Structure: C[C@H](c1ccccc1)[C@@H](O)C[C@@H]1CCCS1